## Conformers, calculated (gas phase, atoms numbered as in the SMILES, hydrogens last, machine-learned potential, ±0.1 kcal/mol)

### C#C[C@@H](C=O)/C=C/C(N)=O

| conformer | shape | ΔE (kcal/mol) |
| --- | --- | --- |
| 1 | C2-C3-C4-O5 -136°; C2-C3-C6-C7 -7°; C6-C7-C8-N9 -179°; C7-C8-N9-H16 2° | 0.00 |
| 2 | C2-C3-C4-O5 -129°; C2-C3-C6-C7 133°; C6-C7-C8-N9 -180°; C7-C8-N9-H16 176° | 1.16 |
| 3 | C2-C3-C4-O5 139°; C2-C3-C6-C7 3°; C6-C7-C8-N9 25°; C7-C8-N9-H16 23° | 1.18 |
| 4 | C2-C3-C4-O5 136°; C2-C3-C6-C7 125°; C6-C7-C8-N9 -174°; C7-C8-N9-H16 13° | 1.84 |
| 5 | C2-C3-C4-O5 130°; C2-C3-C6-C7 117°; C6-C7-C8-N9 -27°; C7-C8-N9-H16 -173° | 1.85 |

### C#C[C@@H](C=O)/C=C\C(N)=O

| conformer | shape | ΔE (kcal/mol) |
| --- | --- | --- |
| 1 | C2-C3-C4-O5 131°; C2-C3-C6-C7 156°; C6-C7-C8-N9 179°; C7-C8-N9-H16 -11° | 0.00 |
| 2 | C2-C3-C4-O5 130°; C2-C3-C6-C7 123°; C6-C7-C8-N9 -179°; C7-C8-N9-H16 -179° | 0.06 |
| 3 | C2-C3-C4-O5 -160°; C2-C3-C6-C7 142°; C6-C7-C8-N9 40°; C7-C8-N9-H16 15°; hydrogen bond N9-H···O5 2.02 Å | 0.12 |
| 4 | C2-C3-C4-O5 131°; C2-C3-C6-C7 89°; C6-C7-C8-N9 -36°; C7-C8-N9-H16 -21° | 1.94 |

### CC(=O)CCC(=O)Cc1ccccc1

| conformer | shape | ΔE (kcal/mol) |
| --- | --- | --- |
| 1 | C1-C2-C4-C5 -173°; C2-C4-C5-C6 64°; C4-C5-C6-O7 30°; C5-C6-C8-C9 -57°; C6-C8-C9-C10 109° | 0.00 |
| 2 | C1-C2-C4-C5 -157°; C2-C4-C5-C6 64°; C4-C5-C6-O7 7°; C5-C6-C8-C9 57°; C6-C8-C9-C10 50° | 0.26 |
| 3 | C1-C2-C4-C5 -170°; C2-C4-C5-C6 64°; C4-C5-C6-O7 26°; C5-C6-C8-C9 -173°; C6-C8-C9-C10 -81° | 0.83 |
| 4 | C1-C2-C4-C5 175°; C2-C4-C5-C6 175°; C4-C5-C6-O7 -9°; C5-C6-C8-C9 -79°; C6-C8-C9-C10 113° | 1.25 |
| 5 | C1-C2-C4-C5 179°; C2-C4-C5-C6 -176°; C4-C5-C6-O7 7°; C5-C6-C8-C9 80°; C6-C8-C9-C10 67° | 1.29 |

### O=Cc1cc([SiH3])[nH]n1

| conformer | shape | ΔE (kcal/mol) |
| --- | --- | --- |
| 1 | O1-C2-C3-C4 0° | 0.00 |
| 2 | O1-C2-C3-C4 0° | 0.06 |
| 3 | O1-C2-C3-C4 180° | 3.55 |

### O=[N+]([O-])c1cnnnc1S[C@@]12CCC[C@@H]1OCC2

| conformer | shape | ΔE (kcal/mol) |
| --- | --- | --- |
| 1 | O1-N2-C4-C5 1°; N8-C9-S10-C11 -2°; C9-S10-C11-C12 -67° | 0.00 |
| 2 | O1-N2-C4-C5 2°; N8-C9-S10-C11 -1°; C9-S10-C11-C12 72° | 1.23 |
| 3 | O1-N2-C4-C5 -3°; N8-C9-S10-C11 2°; C9-S10-C11-C12 63° | 1.42 |

### CSCNCC(=O)O

| conformer | shape | ΔE (kcal/mol) |
| --- | --- | --- |
| 1 | C1-S2-C3-N4 -71°; S2-C3-N4-C5 -54°; C3-N4-C5-C6 89°; N4-C5-C6-O7 25°; C5-C6-O8-H17 -176° | 0.00 |
| 2 | C1-S2-C3-N4 64°; S2-C3-N4-C5 74°; C3-N4-C5-C6 71°; N4-C5-C6-O7 7°; C5-C6-O8-H17 -178° | 1.10 |
| 3 | C1-S2-C3-N4 65°; S2-C3-N4-C5 -178°; C3-N4-C5-C6 -68°; N4-C5-C6-O7 -12°; C5-C6-O8-H17 177° | 1.80 |
| 4 | C1-S2-C3-N4 63°; S2-C3-N4-C5 72°; C3-N4-C5-C6 160°; N4-C5-C6-O7 -17°; C5-C6-O8-H17 177° | 2.10 |
| 5 | C1-S2-C3-N4 -65°; S2-C3-N4-C5 -179°; C3-N4-C5-C6 164°; N4-C5-C6-O7 -19°; C5-C6-O8-H17 177° | 2.84 |